Effects of one substituent (calculated, gas phase, 298.15 K, ±2 kJ/mol)

Bond dissociation enthalpy:

substituent                molecule                          product                                    bond dissociation enthalpy (kJ/mol)
dimethylamino              CN(C)CC[N+](=O)[O-]               CN(C)[CH]C[N+](=O)[O-] + [H]               374
amino                      NCC[N+](=O)[O-]                   N[CH]C[N+](=O)[O-] + [H]                   375
4-(trifluoromethyl)phenyl  O=[N+]([O-])CCc1ccc(C(F)(F)F)cc1  O=[N+]([O-])C[CH]c1ccc(C(F)(F)F)cc1 + [H]  375
azido                      [N-]=[N+]=NCC[N+](=O)[O-]         [N-]=[N+]=N[CH]C[N+](=O)[O-] + [H]         379
azidocarbonyl              [N-]=[N+]=NC(=O)CC[N+](=O)[O-]    [N-]=[N+]=NC(=O)[CH]C[N+](=O)[O-] + [H]    402
carboxy                    O=C(O)CC[N+](=O)[O-]              O=C(O)[CH]C[N+](=O)[O-] + [H]              407
dimethylphosphoryl         CP(C)(=O)CC[N+](=O)[O-]           CP(C)(=O)[CH]C[N+](=O)[O-] + [H]           414
ethyl                      CCCC[N+](=O)[O-]                  CC[CH]C[N+](=O)[O-] + [H]                  416
isopropyl                  CC(C)CC[N+](=O)[O-]               CC(C)[CH]C[N+](=O)[O-] + [H]               418
chloromethyl               O=[N+]([O-])CCCCl                 O=[N+]([O-])C[CH]CCl + [H]                 419
carboxymethyl              O=C(O)CCC[N+](=O)[O-]             O=C(O)C[CH]C[N+](=O)[O-] + [H]             421
H                          CC[N+](=O)[O-]                    [CH2]C[N+](=O)[O-] + [H]                   431

substituent      molecule                    product                             bond dissociation enthalpy (kJ/mol)
methylthio       CSc1ccc(N(C)C)[nH]1         CSc1c[c]c(N(C)C)[nH]1 + [H]         498
isopropyl        CC(C)c1ccc(N(C)C)[nH]1      CC(C)c1c[c]c(N(C)C)[nH]1 + [H]      499
phenoxy          CN(C)c1ccc(Oc2ccccc2)[nH]1  CN(C)c1[c]cc(Oc2ccccc2)[nH]1 + [H]  499
2-thienyl        CN(C)c1ccc(-c2cccs2)[nH]1   CN(C)c1[c]cc(-c2cccs2)[nH]1 + [H]   499
carbamoyl        CN(C)c1ccc(C(N)=O)[nH]1     CN(C)c1[c]cc(C(N)=O)[nH]1 + [H]     500
H                CN(C)c1ccc[nH]1             CN(C)c1[c]cc[nH]1 + [H]             500
fluoro           CN(C)c1ccc(F)[nH]1          CN(C)c1[c]cc(F)[nH]1 + [H]          500
methoxycarbonyl  COC(=O)c1ccc(N(C)C)[nH]1    COC(=O)c1c[c]c(N(C)C)[nH]1 + [H]    500
chloro           CN(C)c1ccc(Cl)[nH]1         CN(C)c1[c]cc(Cl)[nH]1 + [H]         500
carboxy          CN(C)c1ccc(C(=O)O)[nH]1     CN(C)c1[c]cc(C(=O)O)[nH]1 + [H]     500
cyano            CN(C)c1ccc(C#N)[nH]1        CN(C)c1[c]cc(C#N)[nH]1 + [H]        503

Deprotonation enthalpy:

substituent    molecule                               product                                deprotonation enthalpy (kJ/mol)
nitro          CC(=O)Oc1ccc2c([N+](=O)[O-])c[nH]c2c1  CC(=O)Oc1ccc2c([N+](=O)[O-])c[n-]c2c1  1355
formyl         CC(=O)Oc1ccc2c(C=O)c[nH]c2c1           CC(=O)Oc1ccc2c(C=O)c[n-]c2c1           1388
methylthio     CSc1c[nH]c2cc(OC(C)=O)ccc12            CSc1c[n-]c2cc(OC(C)=O)ccc12            1412
acetoxy        CC(=O)Oc1ccc2c(OC(C)=O)c[nH]c2c1       CC(=O)Oc1ccc2c(OC(C)=O)c[n-]c2c1       1423
aminomethyl    CC(=O)Oc1ccc2c(CN)c[nH]c2c1            CC(=O)Oc1ccc2c(CN)c[n-]c2c1            1428
cyclopropyl    CC(=O)Oc1ccc2c(C3CC3)c[nH]c2c1         CC(=O)Oc1ccc2c(C3CC3)c[n-]c2c1         1437
isopropyl      CC(=O)Oc1ccc2c(C(C)C)c[nH]c2c1         CC(=O)Oc1ccc2c(C(C)C)c[n-]c2c1         1438
H              CC(=O)Oc1ccc2cc[nH]c2c1                CC(=O)Oc1ccc2cc[n-]c2c1                1438
ethyl          CCc1c[nH]c2cc(OC(C)=O)ccc12            CCc1c[n-]c2cc(OC(C)=O)ccc12            1440
methoxy        COc1c[nH]c2cc(OC(C)=O)ccc12            COc1c[n-]c2cc(OC(C)=O)ccc12            1441
dimethylamino  CC(=O)Oc1ccc2c(N(C)C)c[nH]c2c1         CC(=O)Oc1ccc2c(N(C)C)c[n-]c2c1         1442
amino          CC(=O)Oc1ccc2c(N)c[nH]c2c1             CC(=O)Oc1ccc2c(N)c[n-]c2c1             1444